**Reaction thermochemistry (computed, gas phase, 298.15 K, ±1.8 to 4 kJ/mol)**

| reaction | type | ΔH (kJ/mol) | Gibbs energy of reaction (kJ/mol) |
| --- | --- | --- | --- |
| COc1cc2cccc(C(=O)OCCl)c2[nH]1 + Cl (hydrogen chloride) -> COC(=O)c1cccc2cc(OC)[nH]c12 + ClCl (chlorine) | reverse of the chlorination of a saturated carbon | 112.1 | 109.6 |
| C[Si](C)(C)c1sc(OC(F)(F)F)cc1CCl + Cl (hydrogen chloride) -> Cc1cc(OC(F)(F)F)sc1[Si](C)(C)C + ClCl (chlorine) | reverse of the chlorination of a saturated carbon | 112.8 | 107.0 |
| Cc1c([Si](C)(C)C)sc(OC(F)(F)F)c1[N+](=O)[O-] + O (water) -> Cc1cc(OC(F)(F)F)sc1[Si](C)(C)C + O[N+](=O)[O-] (nitric acid) | reverse of the nitration of the aromatic ring with nitric acid | 100.3 | 91.8 |
| N#CCSCCl + Cl (hydrogen chloride) -> CSCC#N + ClCl (chlorine) | reverse of the chlorination of a saturated carbon | 112.4 | 109.5 |
| C#N (hydrogen cyanide) + CCSC -> CSCC#N + C (methane) | reverse of the exchange of groups with methane | -31.6 | -29.5 |
| CCCc1ccc(Cl)cc1 + CN (methylamine) -> NCCCc1ccc(Cl)cc1 + C (methane) | reverse of the exchange of groups with methane | -21.7 | -11.2 |
| NCCCc1ccc(Cl)c(Cl)c1 + Cl (hydrogen chloride) -> NCCCc1ccc(Cl)cc1 + ClCl (chlorine) | reverse of the chlorination of the aromatic ring | 115.8 | 112.6 |
| C#Cc1ccc2ccc(O)nc2c1 + CC(=O)O (acetic acid) -> C#Cc1ccc2ccc(OC(C)=O)nc2c1 + O (water) | reverse of the hydrolysis of the C(=O)-O bond | 33.1 | 37.8 |
| C#Cc1ccc2ccc(OC(=O)CCl)nc2c1 + Cl (hydrogen chloride) -> C#Cc1ccc2ccc(OC(C)=O)nc2c1 + ClCl (chlorine) | reverse of the chlorination of a saturated carbon | 94.6 | 90.7 |
| Cc1nc(C(C)O)co1 -> C=Cc1coc(C)n1 + O (water) | reverse of the addition of water to the C=C bond | 40.3 | -5.8 |
| Cc1nc(C2CC=CCC2)co1 -> C=Cc1coc(C)n1 + C=CC=C (1,3-butadiene) | reverse of the Diels-Alder reaction with 1,3-butadiene | 156.4 | 96.2 |
| CC1CS1 + CF (fluoromethane) -> FCC1CS1 + C (methane) | reverse of the exchange of groups with methane | -21.3 | -16.6 |
| FC(Cl)C1CS1 + Cl (hydrogen chloride) -> FCC1CS1 + ClCl (chlorine) | reverse of the chlorination of a saturated carbon | 127.2 | 124.8 |
| NC(=O)Cc1cc(Cl)c(COC(F)(F)F)cc1Br + Cl (hydrogen chloride) -> NC(=O)Cc1ccc(COC(F)(F)F)cc1Br + ClCl (chlorine) | reverse of the chlorination of the aromatic ring | 121.8 | 118.7 |
| NC(=O)C(Cl)c1ccc(COC(F)(F)F)cc1Br + Cl (hydrogen chloride) -> NC(=O)Cc1ccc(COC(F)(F)F)cc1Br + ClCl (chlorine) | reverse of the chlorination of a saturated carbon | 107.6 | 103.9 |
| C=O (formaldehyde) + Cc1nc2ccc(F)cc2[nH]1 -> O=Cc1nc2ccc(F)cc2[nH]1 + C (methane) | reverse of the exchange of groups with methane | -43.7 | -35.6 |
| ON=Cc1nc2ccc(F)cc2[nH]1 + O (water) -> O=Cc1nc2ccc(F)cc2[nH]1 + NO (hydroxylamine) | reverse of the oxime formation | 59.3 | 52.4 |
| CP(C)C1CC1Oc1ccccc1[N+](=O)[O-] + O (water) -> CP(C)C1CC1Oc1ccccc1 + O[N+](=O)[O-] (nitric acid) | reverse of the nitration of the aromatic ring with nitric acid | 103.7 | 97.7 |
| CP(C)C1CC1Oc1ccc([N+](=O)[O-])cc1 + O (water) -> CP(C)C1CC1Oc1ccccc1 + O[N+](=O)[O-] (nitric acid) | reverse of the nitration of the aromatic ring with nitric acid | 132.4 | 125.5 |
| FC(F)(F)OC1=CC1 + O (water) -> OC1CC1OC(F)(F)F | reverse of the loss of water | -152.4 | -102.3 |
| CC(CO)OC(F)(F)F -> OC1CC1OC(F)(F)F + [H][H] (hydrogen) | reverse of the opening of the three-membered ring with hydrogen | 171.2 | 138.2 |